## Calculated electron affinities of radicals (gas phase, 298.15 K, ±2 kJ/mol)

radical,anion,electron affinity (kJ/mol)
CC#CCC([NH])(O)c1ccc(Cl)cc1,CC#CCC([NH-])(O)c1ccc(Cl)cc1,190.2
CC#CCC(N)([O])c1ccc(Cl)cc1,CC#CCC(N)([O-])c1ccc(Cl)cc1,262.0